## Reaction enthalpies from bond strengths (calculated, gas phase, 298.15 K, bond dissociation enthalpies in kJ/mol, ±2 kJ/mol)

CNC(=O)OCCO + [H][H] → CNC(=O)OC + CO
Broken: C-C in CNC(=O)OCCO 368, H-H in [H][H] 435
Formed: C-H in CNC(=O)OC 414, C-H in CO 402
ΔH = 803 - 816 = -13 kJ/mol

N#Cc1cccc(OCc2ccccc2)c1 + CCl → CCOc1cccc(C#N)c1 + Clc1ccccc1
Broken: C-C in N#Cc1cccc(OCc2ccccc2)c1 423, C-Cl in CCl 350
Formed: C-C in CCOc1cccc(C#N)c1 375, C-Cl in Clc1ccccc1 405
ΔH = 773 - 780 = -7 kJ/mol

C=C(C=CC1CC1)NC(C)=O + [H][H] → C=C(N)C=CC1CC1 + CC=O
Broken: N-C in C=C(C=CC1CC1)NC(C)=O 344, H-H in [H][H] 435
Formed: N-H in C=C(N)C=CC1CC1 380, C-H in CC=O 373
ΔH = 779 - 753 = 26 kJ/mol